Reaction enthalpies from bond strengths, calculated (gas phase, 298.15 K, bond dissociation enthalpies in kcal/mol, from a machine-learned potential, ±0.5 kcal/mol)

O=C(O)CCCC(F)(F)F + BrBr (bromine) → O=C(O)Br + FC(F)(F)CCCBr: ΔH -0.7 kcal/mol
  broken: C-C in O=C(O)CCCC(F)(F)F 93.1, Br-Br in BrBr (bromine) 46.0
  formed: C-Br in O=C(O)Br 68.8, C-Br in FC(F)(F)CCCBr 71.0